# Bond lengths and angles (computed, gas phase, atoms numbered as in the SMILES, hydrogens last)

## O=C(Nc1ncsn1)N(CCO)c1ccncc1

bond,length (Å)
O1=C2,1.223
C2-N3,1.385
N3-C4,1.382
C4:N5,1.365
N5:C6,1.307
C6:S7,1.701
S7:N8,1.644
C2-N9,1.369
N9-C10,1.464
C10-C11,1.519
C11-O12,1.410
N9-C13,1.414
C13:C14,1.390
C14:C15,1.390
C15:N16,1.334
N16:C17,1.337
C17:C18,1.387
N8:C4,1.315
C18:C13,1.392
N3-H19,1.006
C6-H20,1.079
C10-H21,1.089
C10-H22,1.087
C11-H23,1.091
C11-H24,1.095
O12-H25,0.965
C14-H26,1.080
C15-H27,1.082
C17-H28,1.082
C18-H29,1.080

angle,value (degrees)
O1-C2-N3,119.2
O1-C2-N9,122.8
N3-C2-N9,118.0
C2-N3-C4,130.0
N3-C4-N5,121.1
N3-C4-N8,118.7
N5-C4-N8,120.1
C4-N5-C6,107.4
N5-C6-S7,112.8
C6-S7-N8,92.6
S7-N8-C4,107.1
C2-N9-C10,116.1
C2-N9-C13,123.7
C10-N9-C13,117.7

## CN(C)c1nccnn1

bond,length (Å)
C1-N2,1.451
N2-C3,1.449
N2-C4,1.356
C4:N5,1.350
N5:C6,1.319
C6:C7,1.392
C7:N8,1.329
N8:N9,1.321
N9:C4,1.352
C1-H10,1.093
C1-H11,1.083
C1-H12,1.087
C3-H13,1.083
C3-H14,1.094
C3-H15,1.087
C6-H16,1.083
C7-H17,1.079

angle,value (degrees)
C1-N2-C3,116.7
C1-N2-C4,119.4
C3-N2-C4,119.6
N2-C4-N5,117.8
N2-C4-N9,116.8
N5-C4-N9,125.4
C4-N5-C6,114.6
N5-C6-C7,121.6
C6-C7-N8,120.8
C7-N8-N9,119.2
N8-N9-C4,118.4

## O=C(N[C@@H]1CCOCCCN1)c1cc2ccccc2nn1

bond,length (Å)
O1=C2,1.226
C2-N3,1.340
N3-C4,1.457
C4-C5,1.526
C5-C6,1.520
C6-O7,1.423
O7-C8,1.419
C8-C9,1.522
C9-C10,1.529
C10-N11,1.461
C2-C12,1.501
C12:C13,1.371
C13:C14,1.402
C14:C15,1.418
C15:C16,1.369
C16:C17,1.418
C17:C18,1.368
C18:C19,1.416
C19:N20,1.365
N20:N21,1.298
N11-C4,1.450
N21:C12,1.359
C19:C14,1.414
N3-H22,1.008
C4-H23,1.093
C5-H24,1.091
C5-H25,1.094
C6-H26,1.093
C6-H27,1.091
C8-H28,1.090
C8-H29,1.096
C9-H30,1.091
C9-H31,1.093
C10-H32,1.092
C10-H33,1.091
N11-H34,1.010
C13-H35,1.081
C15-H36,1.081
C16-H37,1.081
C17-H38,1.081
C18-H39,1.080

angle,value (degrees)
O1-C2-N3,124.1
O1-C2-C12,120.8
N3-C2-C12,115.0
C2-N3-C4,121.8
N3-C4-C5,110.2
N3-C4-N11,107.9
C5-C4-N11,112.8
C4-C5-C6,114.2
C5-C6-O7,111.6
C6-O7-C8,115.2
O7-C8-C9,114.9
C8-C9-C10,115.0
C9-C10-N11,116.1
C10-N11-C4,115.0